**Heats of reaction, calculated (isolated molecules, 298.15 K, ±2 to 5 kJ/mol)**

reaction: reaction enthalpy (kJ/mol)
CC(C)(C)N(c1cccnn1)C(O)c1cnno1 → CC(C)(C)N(C(=O)c1cnno1)c1cccnn1 + hydrogen ([H][H]): 40.2
CC(C)(C)N(c1cccnn1)C(O)c1cnno1 + chlorine (ClCl) → CC(C)(C)N(c1nnccc1Cl)C(O)c1cnno1 + hydrogen chloride (Cl): -107.9
CC(C)(C)N(c1cccnn1)C(O)c1cnno1 + chlorine (ClCl) → CC(C)(C)N(c1cccnn1)C(O)c1onnc1Cl + hydrogen chloride (Cl): -96.9
CC(C)(C)N(c1cccnn1)C(O)c1cnno1 + nitric acid (O[N+](=O)[O-]) → CC(C)(C)N(c1cc([N+](=O)[O-])cnn1)C(O)c1cnno1 + water (O): -94.1
CC(C)(C)N(c1cccnn1)C(O)c1cnno1 + chlorine (ClCl) → CC(C)(CCl)N(c1cccnn1)C(O)c1cnno1 + hydrogen chloride (Cl): -112.6
CC(C)(C)N(c1cccnn1)C(O)c1cnno1 + methane (C) → ethane (CC) + CC(C)N(c1cccnn1)C(O)c1cnno1: 15.5
CC(C)(C)N(c1cccnn1)C(O)c1cnno1 + chlorine (ClCl) → CC(C)(C)N(c1cccnn1)C(O)(Cl)c1cnno1 + hydrogen chloride (Cl): -105.2
CC(C)(C)N(c1cccnn1)C(O)c1cnno1 + nitric acid (O[N+](=O)[O-]) → CC(C)(C)N(c1cccnn1)C(O)c1onnc1[N+](=O)[O-] + water (O): -86.8
O=[N+]([O-])CSCO → O=CSC[N+](=O)[O-] + hydrogen ([H][H]): 60.2
O=[N+]([O-])CSCO + chlorine (ClCl) → O=[N+]([O-])C(Cl)SCO + hydrogen chloride (Cl): -96.6
O=[N+]([O-])CSCO + hydrogen peroxide (OO) → O=[N+]([O-])CS(=O)CO + water (O): -197.6
O=[N+]([O-])CSCO + 3 hydrogen ([H][H]) → NCSCO + 2 water (O): -448.7
O=[N+]([O-])CSCO + chlorine (ClCl) → O=[N+]([O-])CSC(O)Cl + hydrogen chloride (Cl): -128.4
CC(C)C1CN1S(C)(=O)=O + chlorine (ClCl) → CC(C)C1(Cl)CN1S(C)(=O)=O + hydrogen chloride (Cl): -105.2
CC(C)C1CN1S(C)(=O)=O + chlorine (ClCl) → CC(C)C1C(Cl)N1S(C)(=O)=O + hydrogen chloride (Cl): -118.5
CC(C)C1CN1S(C)(=O)=O + methane (C) → CC1CN1S(C)(=O)=O + propane (CCC): 22.2
CN(C)CCc1ccc(C#N)cc1 + chlorine (ClCl) → CN(CCl)CCc1ccc(C#N)cc1 + hydrogen chloride (Cl): -144.9
CN(C)CCc1ccc(C#N)cc1 + chlorine (ClCl) → CN(C)CCc1ccc(C#N)c(Cl)c1 + hydrogen chloride (Cl): -115.6
CN(C)CCc1ccc(C#N)cc1 + nitric acid (O[N+](=O)[O-]) → CN(C)CCc1ccc(C#N)c([N+](=O)[O-])c1 + water (O): -101.9
CN(C)CCc1ccc(C#N)cc1 + methane (C) → CCN(C)C + Cc1ccc(C#N)cc1: 11.7
CN(C)CCc1ccc(C#N)cc1 + methane (C) → CCc1ccc(C#N)cc1 + trimethylamine (CN(C)C): 15.1
CN(C)CCc1ccc(C#N)cc1 + nitric acid (O[N+](=O)[O-]) → CN(C)CCc1ccc(C#N)cc1[N+](=O)[O-] + water (O): -115.4
CN(C)CCc1ccc(C#N)cc1 + chlorine (ClCl) → CN(C)CC(Cl)c1ccc(C#N)cc1 + hydrogen chloride (Cl): -120.6
CN(C)CCc1ccc(C#N)cc1 + water (O) → CN(C)CCc1ccc(C(N)=O)cc1: -72.1
C=CN1CC(N(C)C)CC1=O + chlorine (ClCl) → C=CN1CC(N(C)CCl)CC1=O + hydrogen chloride (Cl): -140.8
C=CN1CC(N(C)C)CC1=O + hydrogen ([H][H]) → CCN1CC(N(C)C)CC1=O: -108.7
C=CN1CC(N(C)C)CC1=O + water (O) → CC(O)N1CC(N(C)C)CC1=O: -52.1
C=CN1CC(N(C)C)CC1=O + chlorine (ClCl) → C=CN1CC(N(C)C)C(Cl)C1=O + hydrogen chloride (Cl): -108.1
C=CN1CC(N(C)C)CC1=O + 1,3-butadiene (C=CC=C) → CN(C)C1CC(=O)N(C2CC=CCC2)C1: -150.4
C=CN1CC(N(C)C)CC1=O + hydrogen bromide (Br) → CN(C)C1CC(=O)N(CCBr)C1: -52.5
C=CN1CC(N(C)C)CC1=O + hydrogen bromide (Br) → CC(Br)N1CC(N(C)C)CC1=O: -68.6
C=CN1CC(N(C)C)CC1=O + bromine (BrBr) → CN(C)C1CC(=O)N(C(Br)CBr)C1: -110.6
C#Cc1ccc(N(C)C)nc1 + nitric acid (O[N+](=O)[O-]) → C#Cc1cnc(N(C)C)cc1[N+](=O)[O-] + water (O): -105.2
C#Cc1ccc(N(C)C)nc1 + methane (C) → acetylene (C#C) + Cc1ccc(N(C)C)nc1: 37.7
C#Cc1ccc(N(C)C)nc1 + nitric acid (O[N+](=O)[O-]) → C#Cc1cnc(N(C)C)c([N+](=O)[O-])c1 + water (O): -99.9
C#Cc1ccc(N(C)C)nc1 + hydrogen ([H][H]) → C=Cc1ccc(N(C)C)nc1: -170.4
C#Cc1ccc(N(C)C)nc1 + chlorine (ClCl) → C#Cc1ccc(N(C)C)nc1Cl + hydrogen chloride (Cl): -127.5
C#Cc1ccc(N(C)C)nc1 + chlorine (ClCl) → C#Cc1ccc(N(C)CCl)nc1 + hydrogen chloride (Cl): -136.5
C#Cc1ccc(N(C)C)nc1 + chlorine (ClCl) → C#Cc1cnc(N(C)C)cc1Cl + hydrogen chloride (Cl): -121.0
O=CCCOc1ccccc1 + methanol (CO) → COC(O)CCOc1ccccc1: -52.9
O=CCCOc1ccccc1 + hydroxylamine (NO) → ON=CCCOc1ccccc1 + water (O): -54.0
O=CCCOc1ccccc1 + chlorine (ClCl) → O=CC(Cl)COc1ccccc1 + hydrogen chloride (Cl): -110.2
O=CCCOc1ccccc1 + nitric acid (O[N+](=O)[O-]) → O=CCCOc1cccc([N+](=O)[O-])c1 + water (O): -127.9
O=CCCOc1ccccc1 + water (O) → OC(O)CCOc1ccccc1: -38.5
O=CCCOc1ccccc1 + chlorine (ClCl) → O=CCC(Cl)Oc1ccccc1 + hydrogen chloride (Cl): -130.9
O=CCCOc1ccccc1 + chlorine (ClCl) → O=CCCOc1ccccc1Cl + hydrogen chloride (Cl): -116.9
O=CCCOc1ccccc1 + methylamine (CN) → CN=CCCOc1ccccc1 + water (O): -20.1
C#CCSc1nc(CC(CC)C2CCC2)no1 + methane (C) → propyne (C#CC) + CCC(Cc1noc(SC)n1)C1CCC1: -3.9
C#CCSc1nc(CC(CC)C2CCC2)no1 + hydrogen peroxide (OO) → C#CCS(=O)c1nc(CC(CC)C2CCC2)no1 + water (O): -177.1
C#CCSc1nc(CC(CC)C2CCC2)no1 + chlorine (ClCl) → C#CC(Cl)Sc1nc(CC(CC)C2CCC2)no1 + hydrogen chloride (Cl): -97.5
C#CCSc1nc(CC(CC)C2CCC2)no1 + hydrogen ([H][H]) → C#CCSc1nc(CC(CC)CCCC)no1: -130.6
C#CCSc1nc(CC(CC)C2CCC2)no1 + chlorine (ClCl) → C#CCSc1nc(CC(Cl)(CC)C2CCC2)no1 + hydrogen chloride (Cl): -137.7
C#CCSc1nc(CC(CC)C2CCC2)no1 + hydrogen ([H][H]) → C=CCSc1nc(CC(CC)C2CCC2)no1: -174.8
C#CCSc1nc(CC(CC)C2CCC2)no1 + hydrogen ([H][H]) → C#CCSc1nc(CC(CC)C(C)CC)no1: -134.1